Computed bond dissociation enthalpies (gas phase, 298.15 K, some bonds left out, ±0.02 eV)

N#CCC(=O)Nc1cccc(Cl)c1

| bond | radicals formed | bond dissociation enthalpy (eV) |
| --- | --- | --- |
| C-C | [C]#N + [CH2]C(=O)Nc1cccc(Cl)c1 | 5.007 |
| C-C | [CH2]C#N + O=[C]Nc1cccc(Cl)c1 | 3.457 |
| C-N | N#CC[C]=O + [NH]c1cccc(Cl)c1 | 3.793 |
| C-N | N#CCC([NH])=O + Clc1c[c]ccc1 | 4.898 |
| C-Cl | N#CCC(=O)Nc1c[c]ccc1 + [Cl] (chlorine atom) | 4.188 |
| C-H | N#C[CH]C(=O)Nc1cccc(Cl)c1 + [H] (hydrogen atom) | 3.956 |
| N-H | N#CCC(=O)[N]c1cccc(Cl)c1 + [H] (hydrogen atom) | 4.282 |
| C-H | N#CCC(=O)Nc1[c]ccc(Cl)c1 + [H] (hydrogen atom) | 4.953 |
| C-H | N#CCC(=O)Nc1c[c]cc(Cl)c1 + [H] (hydrogen atom) | 4.906 |
| C-H | N#CCC(=O)Nc1cc[c]c(Cl)c1 + [H] (hydrogen atom) | 5.000 |
| C-H | N#CCC(=O)Nc1[c]c(Cl)ccc1 + [H] (hydrogen atom) | 4.986 |

CC(C=O)CCl

| bond | radicals formed | bond dissociation enthalpy (eV) |
| --- | --- | --- |
| C-C | [CH3] (methyl radical) + O=C[CH]CCl | 3.536 |
| C-C | C[CH]CCl + [CH]=O (formyl radical) | 3.475 |
| C-C | C[CH]C=O + [CH2]Cl | 3.352 |
| C-Cl | [CH2]C(C)C=O + [Cl] (chlorine atom) | 3.665 |
| C-H | [CH2]C(C=O)CCl + [H] (hydrogen atom) | 4.433 |
| C-H | C[C](C=O)CCl + [H] (hydrogen atom) | 3.794 |
| C-H | CC([C]=O)CCl + [H] (hydrogen atom) | 3.885 |
| C-H | CC([CH]Cl)C=O + [H] (hydrogen atom) | 4.254 |

NC(=O)c1ccc(S)s1

| bond | radicals formed | bond dissociation enthalpy (eV) |
| --- | --- | --- |
| C-C | N[C]=O + Sc1cc[c]s1 | 4.532 |
| C-S | NC(=O)c1cc[c]s1 + [SH] (sulfanyl radical) | 3.963 |
| N-H | [NH]C(=O)c1ccc(S)s1 + [H] (hydrogen atom) | 4.800 |
| C-H | NC(=O)c1[c]cc(S)s1 + [H] (hydrogen atom) | 4.953 |
| C-H | NC(=O)c1c[c]c(S)s1 + [H] (hydrogen atom) | 5.051 |
| S-H | NC(=O)c1ccc([S])s1 + [H] (hydrogen atom) | 3.237 |

Nc1ccc2nc(Br)[nH]c2c1

| bond | radicals formed | bond dissociation enthalpy (eV) |
| --- | --- | --- |
| C-N | [NH2] (amino radical) + Brc1nc2cc[c]cc2[nH]1 | 4.494 |
| C-Br | Nc1ccc2n[c][nH]c2c1 + [Br] (bromine atom) | 3.625 |
| N-H | [NH]c1ccc2nc(Br)[nH]c2c1 + [H] (hydrogen atom) | 3.855 |
| C-H | Nc1[c]cc2nc(Br)[nH]c2c1 + [H] (hydrogen atom) | 4.928 |
| C-H | Nc1c[c]c2nc(Br)[nH]c2c1 + [H] (hydrogen atom) | 4.973 |
| N-H | Nc1ccc2c(c1)[N]C(Br)=N2 + [H] (hydrogen atom) | 3.856 |
| C-H | Nc1[c]c2[nH]c(Br)nc2cc1 + [H] (hydrogen atom) | 4.967 |

CCC(O)(C#N)CB(O)O

| bond | radicals formed | bond dissociation enthalpy (eV) |
| --- | --- | --- |
| C-C | [CH3] (methyl radical) + [CH2]C(O)(C#N)CB(O)O | 3.983 |
| C-C | [CH2]C (ethyl radical) + N#C[C](O)CB(O)O | 3.368 |
| C-O | CC[C](C#N)CB(O)O + [OH] (hydroxyl radical) | 3.714 |
| C-C | CC[C](O)CB(O)O + [C]#N | 4.930 |
| C-C | CC[C](O)C#N + [CH2]B(O)O | 3.285 |
| C-B | [CH2]C(O)(C#N)CC + O[B]O | 4.654 |
| B-O | CCC(O)(C#N)C[B]O + [OH] (hydroxyl radical) | 6.665 |
| C-H | [CH2]CC(O)(C#N)CB(O)O + [H] (hydrogen atom) | 4.486 |
| C-H | C[CH]C(O)(C#N)CB(O)O + [H] (hydrogen atom) | 4.333 |
| O-H | CCC([O])(C#N)CB(O)O + [H] (hydrogen atom) | 4.683 |
| C-H | CCC(O)(C#N)[CH]B(O)O + [H] (hydrogen atom) | 4.226 |
| O-H | CCC(O)(C#N)CB([O])O + [H] (hydrogen atom) | 5.163 |